Vibrations, calculated (isolated molecules, harmonic):

**CCc1cc(F)c(N[C@@H](CN)c2nc(O)ncc2OCCl)cn1, C14H17ClFN5O2**

Vibrational wavenumbers, cm⁻¹: 11, 20, 26, 39, 46, 65, 72, 88, 102, 118, 137, 154, 173, 212, 220, 244, 256, 267, 280, 292, 317, 327, 384, 411, 420, 452, 462, 471, 493, 503, 515, 526, 548, 574, 598, 634, 658, 685, 721, 730, 742, 749, 767, 781, 795, 814, 842, 844, 881, 918, 922, 938, 953, 1005, 1008, 1022, 1075, 1081, 1094, 1099, 1113, 1140, 1158, 1166, 1178, 1199, 1235, 1255, 1262, 1283, 1292, 1312, 1318, 1335, 1352, 1364, 1370, 1376, 1394, 1400, 1403, 1409, 1437, 1460, 1490, 1495, 1504, 1504, 1510, 1511, 1517, 1548, 1627, 1628, 1642, 1666, 1667, 3041, 3050, 3051, 3088, 3093, 3094, 3111, 3118, 3130, 3182, 3188, 3198, 3209, 3508, 3562, 3594, 3811
Zero-point energy: 826 kJ/mol
Entropy at 298.15 K (vibrations below 60 cm^-1 counted as 60): 655.5 J/(mol K)
Rotational constants (GHz): 0.290, 0.156, 0.132

**C1=CC(c2ccccc2)C=CO1, C11H10O**

Vibrational wavenumbers, cm⁻¹: 25, 53, 106, 206, 275, 302, 410, 432, 453, 549, 563, 627, 646, 667, 710, 752, 768, 782, 858, 859, 911, 927, 944, 950, 953, 988, 1005, 1017, 1019, 1035, 1051, 1101, 1123, 1172, 1197, 1224, 1238, 1276, 1301, 1339, 1343, 1372, 1391, 1444, 1489, 1530, 1634, 1651, 1677, 1736, 3002, 3167, 3174, 3185, 3194, 3195, 3196, 3206, 3233, 3236
Zero-point energy: 472 kJ/mol
Entropy at 298.15 K (vibrations below 60 cm^-1 counted as 60): 403.9 J/(mol K)
Rotational constants (GHz): 2.477, 0.565, 0.545

**NC(=O)Cc1ncnn1CCCO, C7H12N4O2**

Vibrational wavenumbers, cm⁻¹: 50, 83, 107, 132, 145, 166, 177, 246, 286, 325, 398, 418, 434, 481, 521, 538, 602, 618, 661, 687, 703, 721, 806, 836, 894, 899, 904, 957, 970, 994, 1055, 1081, 1105, 1126, 1148, 1190, 1220, 1228, 1256, 1306, 1310, 1335, 1342, 1362, 1393, 1396, 1399, 1441, 1465, 1467, 1476, 1500, 1531, 1542, 1557, 1642, 1748, 3009, 3043, 3058, 3072, 3096, 3107, 3154, 3167, 3272, 3530, 3685, 3695
Zero-point energy: 546 kJ/mol
Entropy at 298.15 K (vibrations below 60 cm^-1 counted as 60): 451.0 J/(mol K)
Rotational constants (GHz): 0.951, 0.856, 0.512